Enthalpies of homolysis, computed (isolated molecules, 298.15 K, from a machine-learned potential, ±2 kJ/mol):

COc1ncc(C(C)C)cn1

bond	radicals formed	enthalpy of homolysis (kJ/mol)
C-O	methoxy radical, C[O] + CC(C)c1cn[c]nc1	448.4
C-H	COc1n[c]c(C(C)C)cn1 + hydrogen atom, [H]	440.4
C-C	COc1nc[c]cn1 + isopropyl radical, C[CH]C	434.4
C-H	[CH2]C(C)c1cnc(OC)nc1 + hydrogen atom, [H]	425.4
C-H	[CH2]Oc1ncc(C(C)C)cn1 + hydrogen atom, [H]	412.6
C-H	COc1ncc([C](C)C)cn1 + hydrogen atom, [H]	366.2
C-O	methyl radical, [CH3] + CC(C)c1cnc([O])nc1	325.6
C-C	C[CH]c1cnc(OC)nc1 + methyl radical, [CH3]	323.1

O=CC(S)CCF

bond	radicals formed	enthalpy of homolysis (kJ/mol)
C-F	[CH2]CC(S)C=O + fluorine atom, [F]	474.1
C-H	O=CC(S)C[CH]F + hydrogen atom, [H]	417.2
C-H	O=CC(S)[CH]CF + hydrogen atom, [H]	415.7
C-C	[CH2]C(S)C=O + [CH2]F	383.0
C-H	O=[C]C(S)CCF + hydrogen atom, [H]	380.6
S-H	O=CC([S])CCF + hydrogen atom, [H]	366.5
C-H	O=C[C](S)CCF + hydrogen atom, [H]	337.0
C-C	formyl radical, [CH]=O + FCC[CH]S	326.3
C-C	O=C[CH]S + [CH2]CF	301.4
C-S	O=C[CH]CCF + sulfanyl radical, [SH]	274.8

CC(C)CC=NCC(C)(C)C

bond	radicals formed	enthalpy of homolysis (kJ/mol)
C-H	[CH2]C(C)(C)CN=CCC(C)C + hydrogen atom, [H]	429.0
C-H	[CH2]C(C)CC=NCC(C)(C)C + hydrogen atom, [H]	426.0
C-H	C[C](C)CC=NCC(C)(C)C + hydrogen atom, [H]	406.1
C-H	CC(C)C[C]=NCC(C)(C)C + hydrogen atom, [H]	403.3
C-C	[CH2]C(C)C + [CH]=NCC(C)(C)C	378.7
C-C	methyl radical, [CH3] + C[CH]CC=NCC(C)(C)C	371.1
C-C	C[C](C)CN=CCC(C)C + methyl radical, [CH3]	370.1
C-H	CC(C)[CH]C=NCC(C)(C)C + hydrogen atom, [H]	367.0
C-H	CC(C)CC=N[CH]C(C)(C)C + hydrogen atom, [H]	366.5
C-C	[CH2]N=CCC(C)C + tert-butyl radical, C[C](C)C	322.6
C-C	isopropyl radical, C[CH]C + [CH2]C=NCC(C)(C)C	322.4
C-N	CC(C)CC=[N] + [CH2]C(C)(C)C	320.1

C=CC(=O)OCCC

bond	radicals formed	enthalpy of homolysis (kJ/mol)
C-H	[CH]=CC(=O)OCCC + hydrogen atom, [H]	469.6
C-H	C=[C]C(=O)OCCC + hydrogen atom, [H]	469.1
C-C	vinyl radical, [CH]=C + CCCO[C]=O	437.1
C-H	[CH2]CCOC(=O)C=C + hydrogen atom, [H]	425.8
C-O	C=C[C]=O + CCC[O]	417.6
C-H	C=CC(=O)OC[CH]C + hydrogen atom, [H]	416.3
C-H	C=CC(=O)O[CH]CC + hydrogen atom, [H]	409.3
C-C	[CH2]COC(=O)C=C + methyl radical, [CH3]	380.1
C-O	C=CC([O])=O + [CH2]CC	377.6
C-C	[CH2]OC(=O)C=C + ethyl radical, [CH2]C	371.9

CC(C)CN=C=N

bond	radicals formed	enthalpy of homolysis (kJ/mol)
C-H	[CH2]C(C)CN=C=N + hydrogen atom, [H]	427.6
C-H	C[C](C)CN=C=N + hydrogen atom, [H]	410.8
C-H	CC(C)[CH]N=C=N + hydrogen atom, [H]	386.5
C-C	methyl radical, [CH3] + C[CH]CN=C=N	376.0
N-H	CC(C)CN=C=[N] + hydrogen atom, [H]	370.7
C-C	isopropyl radical, C[CH]C + [CH2]N=C=N	342.5
C-N	[CH2]C(C)C + [N]=C=N	316.1

FC(F)(F)C1CNCCO1

bond	radicals formed	enthalpy of homolysis (kJ/mol)
C-F	fluorine atom, [F] + F[C](F)C1CNCCO1	532.8
C-H	FC(F)(F)C1CNC[CH]O1 + hydrogen atom, [H]	409.4
C-H	FC(F)(F)[C]1CNCCO1 + hydrogen atom, [H]	404.1
C-C	F[C](F)F + [CH]1CNCCO1	403.6
N-H	FC(F)(F)C1C[N]CCO1 + hydrogen atom, [H]	400.5
C-H	FC(F)(F)C1CN[CH]CO1 + hydrogen atom, [H]	390.8
C-H	FC(F)(F)C1[CH]NCCO1 + hydrogen atom, [H]	390.2

C#Cc1c[nH]c(C(N)=O)n1

bond	radicals formed	enthalpy of homolysis (kJ/mol)
C-C	[C]#C + NC(=O)c1n[c]c[nH]1	603.8
C-H	[C]#Cc1c[nH]c(C(N)=O)n1 + hydrogen atom, [H]	541.6
C-H	C#Cc1[c][nH]c(C(N)=O)n1 + hydrogen atom, [H]	508.6
N-H	C#Cc1c[nH]c(C([NH])=O)n1 + hydrogen atom, [H]	487.5
C-C	C#Cc1c[nH][c]n1 + N[C]=O	467.7
C-N	C#Cc1c[nH]c([C]=O)n1 + amino radical, [NH2]	445.0
N-H	C#CC1=C[N]C(C(N)=O)=N1 + hydrogen atom, [H]	419.7

O=Cc1ccccc1OC(=O)c1ccc2cc[nH]c2c1

bond	radicals formed	enthalpy of homolysis (kJ/mol)
C-H	O=Cc1ccccc1OC(=O)c1ccc2[c]c[nH]c2c1 + hydrogen atom, [H]	502.8
C-H	O=Cc1ccccc1OC(=O)c1ccc2c[c][nH]c2c1 + hydrogen atom, [H]	498.8
C-H	O=Cc1ccccc1OC(=O)c1[c]c2[nH]ccc2cc1 + hydrogen atom, [H]	478.7
C-H	O=Cc1ccc[c]c1OC(=O)c1ccc2cc[nH]c2c1 + hydrogen atom, [H]	476.5
C-H	O=Cc1ccccc1OC(=O)c1[c]cc2cc[nH]c2c1 + hydrogen atom, [H]	476.2
C-H	O=Cc1[c]cccc1OC(=O)c1ccc2cc[nH]c2c1 + hydrogen atom, [H]	475.7
C-H	O=Cc1ccccc1OC(=O)c1c[c]c2cc[nH]c2c1 + hydrogen atom, [H]	474.8
C-H	O=Cc1c[c]ccc1OC(=O)c1ccc2cc[nH]c2c1 + hydrogen atom, [H]	474.4
C-H	O=Cc1cc[c]cc1OC(=O)c1ccc2cc[nH]c2c1 + hydrogen atom, [H]	472.2
C-C	O=[C]Oc1ccccc1C=O + [c]1ccc2cc[nH]c2c1	457.2
C-C	formyl radical, [CH]=O + O=C(Oc1[c]cccc1)c1ccc2cc[nH]c2c1	417.9
C-O	O=Cc1[c]cccc1 + [O]C(=O)c1ccc2cc[nH]c2c1	415.5
N-H	O=Cc1ccccc1OC(=O)c1ccc2c(c1)[N]C=C2 + hydrogen atom, [H]	394.5
C-H	O=[C]c1ccccc1OC(=O)c1ccc2cc[nH]c2c1 + hydrogen atom, [H]	379.4
C-O	[O]c1ccccc1C=O + O=[C]c1ccc2cc[nH]c2c1	319.0